# Reaction energies (calculated, gas phase, 298.15 K, from a machine-learned potential, ±0.7 kcal/mol)

| reaction | ΔH (kcal/mol) | ΔG (kcal/mol) |
| --- | --- | --- |
| CC(=O)NCC(=O)OC(=O)CC1CO1 + chlorine, ClCl = CC(=O)NC(Cl)C(=O)OC(=O)CC1CO1 + hydrogen chloride, Cl | -22.6 | -21.8 |
| CC(=O)NCC(=O)OC(=O)CC1CO1 + water, O = CC(=O)NCC(=O)OC(=O)CC(O)CO | -24.7 | -11.6 |
| CC(=O)NCC(=O)OC(=O)CC1CO1 + chlorine, ClCl = CC(=O)NCC(=O)OC(=O)CC1OC1Cl + hydrogen chloride, Cl | -30.1 | -28.6 |
| CC(=O)NCC(=O)OC(=O)CC1CO1 + water, O = acetic acid, CC(=O)O + NCC(=O)OC(=O)CC1CO1 | 7.0 | 4.0 |
| COC1CC1(C)OC(=O)c1c(C#N)nsc1C + hydrogen, [H][H] = COCCC(C)OC(=O)c1c(C#N)nsc1C | -37.7 | -28.8 |
| COC1CC1(C)OC(=O)c1c(C#N)nsc1C + methane, C = hydrogen cyanide, C#N + COC1CC1(C)OC(=O)c1c(C)nsc1C | 2.3 | 2.0 |
| COC1CC1(C)OC(=O)c1c(C#N)nsc1C + water, O = COC1CC1(C)OC(=O)c1c(C(N)=O)nsc1C | -21.9 | -10.8 |
| COC1CC1(C)OC(=O)c1c(C#N)nsc1C + chlorine, ClCl = COC1CC1(C)OC(=O)c1c(C#N)nsc1CCl + hydrogen chloride, Cl | -23.5 | -22.7 |
| CCc1cc(OC)[nH]n1 + chlorine, ClCl = CCc1n[nH]c(OC)c1Cl + hydrogen chloride, Cl | -24.5 | -24.0 |
| CCc1cc(OC)[nH]n1 + nitric acid, O[N+](=O)[O-] = CCc1n[nH]c(OC)c1[N+](=O)[O-] + water, O | -26.7 | -24.8 |
| CCc1cc(OC)[nH]n1 + methane, C = ethane, CC + COc1cc(C)n[nH]1 | 2.3 | 1.4 |
| CCc1cc(OC)[nH]n1 + chlorine, ClCl = CCc1cc(OCCl)[nH]n1 + hydrogen chloride, Cl | -29.1 | -28.4 |
| C#CCC(O)C(=O)CCCO = C#CCC(O)C(=O)CC=C + water, O | 11.3 | -0.7 |
| C#CCC(O)C(=O)CCCO + methylamine, CN = C#CCC(O)C(CCCO)=NC + water, O | 0.2 | 1.1 |
| C#CCC(O)C(=O)CCCO + chlorine, ClCl = C#CC(Cl)C(O)C(=O)CCCO + hydrogen chloride, Cl | -25.0 | -24.4 |
| C#CCC(O)C(=O)CCCO = C#CCC(=O)C(=O)CCCO + hydrogen, [H][H] | 21.6 | 11.8 |
| C=CC=Cc1cccc(-c2cccs2)c1 + 1,3-butadiene, C=CC=C = C=CC1CC=CCC1c1cccc(-c2cccs2)c1 | -32.7 | -17.5 |
| C=CC=Cc1cccc(-c2cccs2)c1 + water, O = C=CC(O)Cc1cccc(-c2cccs2)c1 | -3.7 | 8.0 |
| C=CC=Cc1cccc(-c2cccs2)c1 + water, O = C=CCC(O)c1cccc(-c2cccs2)c1 | -3.2 | 8.7 |
| C=CC=Cc1cccc(-c2cccs2)c1 + hydrogen bromide, Br = C=CCC(Br)c1cccc(-c2cccs2)c1 | -9.7 | 1.4 |
| Brc1cncs1 + nitric acid, O[N+](=O)[O-] = O=[N+]([O-])c1ncsc1Br + water, O | -22.0 | -20.7 |
| Brc1cncs1 + chlorine, ClCl = Clc1ncsc1Br + hydrogen chloride, Cl | -27.0 | -26.5 |
| Brc1cncs1 + nitric acid, O[N+](=O)[O-] = O=[N+]([O-])c1ncc(Br)s1 + water, O | -23.2 | -22.0 |
| Brc1cncs1 + chlorine, ClCl = Clc1ncc(Br)s1 + hydrogen chloride, Cl | -26.6 | -26.2 |
| SCC=CCBr + 1,3-butadiene, C=CC=C = SCC1CC=CCC1CBr | -40.0 | -24.5 |
| SCC=CCBr + hydrogen bromide, Br = SCCC(Br)CBr | -17.5 | -6.2 |
| SCC=CCBr + water, O = OC(CS)CCBr | -12.1 | -0.6 |
| SCC=CCBr + hydrogen chloride, Cl = SCCC(Cl)CBr | -15.3 | -4.1 |
| NCSCCc1ccccc1 + nitric acid, O[N+](=O)[O-] = NCSCCc1ccc([N+](=O)[O-])cc1 + water, O | -30.7 | -29.3 |
| NCSCCc1ccccc1 + chlorine, ClCl = NC(Cl)SCCc1ccccc1 + hydrogen chloride, Cl | -32.0 | -30.7 |
| NCSCCc1ccccc1 + chlorine, ClCl = NCSC(Cl)Cc1ccccc1 + hydrogen chloride, Cl | -30.3 | -29.6 |
| NCSCCc1ccccc1 + nitric acid, O[N+](=O)[O-] = NCSCCc1cccc([N+](=O)[O-])c1 + water, O | -31.3 | -29.4 |